Heats of reaction (computed, gas phase, 298.15 K, machine-learned potential, ±0.7 kcal/mol):

{"reaction": "Nc1c[nH]c2cc(O)ccc12 + O[N+](=O)[O-] (nitric acid) -> Nc1c([N+](=O)[O-])[nH]c2cc(O)ccc12 + O (water)", "delta_h_kcal_per_mol": -37.4}
{"reaction": "Nc1c[nH]c2cc(O)ccc12 + ClCl (chlorine) -> Nc1c[nH]c2c(Cl)c(O)ccc12 + Cl (hydrogen chloride)", "delta_h_kcal_per_mol": -31.2}
{"reaction": "Nc1c[nH]c2cc(O)ccc12 + O[N+](=O)[O-] (nitric acid) -> Nc1c[nH]c2cc(O)c([N+](=O)[O-])cc12 + O (water)", "delta_h_kcal_per_mol": -35.6}
{"reaction": "N#Cc1ncccc1N + C (methane) -> C#N (hydrogen cyanide) + Cc1ncccc1N", "delta_h_kcal_per_mol": 7.0}
{"reaction": "N#Cc1ncccc1N + ClCl (chlorine) -> N#Cc1nccc(Cl)c1N + Cl (hydrogen chloride)", "delta_h_kcal_per_mol": -29.4}
{"reaction": "N#Cc1ncccc1N + ClCl (chlorine) -> N#Cc1nc(Cl)ccc1N + Cl (hydrogen chloride)", "delta_h_kcal_per_mol": -29.3}
{"reaction": "N#Cc1ncccc1N + O (water) -> NC(=O)c1ncccc1N", "delta_h_kcal_per_mol": -26.0}
{"reaction": "CC(C)(C)C1CCN(N)C(=O)C1 + ClCl (chlorine) -> CC(C)(C)C1CC(=O)N(N)C(Cl)C1 + Cl (hydrogen chloride)", "delta_h_kcal_per_mol": -33.5}
{"reaction": "CC(C)(C)C1CCN(N)C(=O)C1 + C (methane) -> CC (ethane) + CC(C)C1CCN(N)C(=O)C1", "delta_h_kcal_per_mol": 4.0}
{"reaction": "CC(C)(C)C1CCN(N)C(=O)C1 + ClCl (chlorine) -> CC(C)(CCl)C1CCN(N)C(=O)C1 + Cl (hydrogen chloride)", "delta_h_kcal_per_mol": -28.7}
{"reaction": "CCCOC(=O)C(N)CO -> C=C(N)C(=O)OCCC + O (water)", "delta_h_kcal_per_mol": 3.7}
{"reaction": "CCCOC(=O)C(N)CO -> CCCOC(=O)C(N)C=O + [H][H] (hydrogen)", "delta_h_kcal_per_mol": 20.3}
{"reaction": "CCCOC(=O)C(N)CO + O (water) -> CCCO (1-propanol) + NC(CO)C(=O)O", "delta_h_kcal_per_mol": 4.8}
{"reaction": "CCCOC(=O)C(N)CO + ClCl (chlorine) -> CCCOC(=O)C(N)(Cl)CO + Cl (hydrogen chloride)", "delta_h_kcal_per_mol": -33.0}
{"reaction": "COc1c(-c2ccccc2)cccc1[N+](=O)[O-] + O[N+](=O)[O-] (nitric acid) -> COc1c(-c2ccccc2)ccc([N+](=O)[O-])c1[N+](=O)[O-] + O (water)", "delta_h_kcal_per_mol": -22.6}
{"reaction": "COc1c(-c2ccccc2)cccc1[N+](=O)[O-] + ClCl (chlorine) -> COc1c(-c2cccc(Cl)c2)cccc1[N+](=O)[O-] + Cl (hydrogen chloride)", "delta_h_kcal_per_mol": -29.2}
{"reaction": "COc1c(-c2ccccc2)cccc1[N+](=O)[O-] + 3 [H][H] (hydrogen) -> COc1c(N)cccc1-c1ccccc1 + 2 O (water)", "delta_h_kcal_per_mol": -114.8}
{"reaction": "COc1c(-c2ccccc2)cccc1[N+](=O)[O-] + O[N+](=O)[O-] (nitric acid) -> COc1c(-c2ccc([N+](=O)[O-])cc2)cccc1[N+](=O)[O-] + O (water)", "delta_h_kcal_per_mol": -29.9}
{"reaction": "CC(=O)CSCNC(C)=O + C (methane) -> CC (ethane) + CC(=O)NCSCC=O", "delta_h_kcal_per_mol": 10.7}
{"reaction": "CC(=O)CSCNC(C)=O + O (water) -> CC(=O)NCSCC(C)(O)O", "delta_h_kcal_per_mol": -6.9}
{"reaction": "CC(=O)CSCNC(C)=O + ClCl (chlorine) -> CC(=O)CSC(Cl)NC(C)=O + Cl (hydrogen chloride)", "delta_h_kcal_per_mol": -28.3}
{"reaction": "CC(=O)CSCNC(C)=O + NO (hydroxylamine) -> CC(=O)NCSCC(C)=NO + O (water)", "delta_h_kcal_per_mol": -10.4}
{"reaction": "O=CC1CCCC(C2CC2)C1 + [H][H] (hydrogen) -> CCCC1CCCC(C=O)C1", "delta_h_kcal_per_mol": -34.9}
{"reaction": "O=CC1CCCC(C2CC2)C1 + [H][H] (hydrogen) -> CC(C)C1CCCC(C=O)C1", "delta_h_kcal_per_mol": -35.5}
{"reaction": "O=CC1CCCC(C2CC2)C1 + ClCl (chlorine) -> O=CC1CCCC(C2(Cl)CC2)C1 + Cl (hydrogen chloride)", "delta_h_kcal_per_mol": -30.7}
{"reaction": "O=CC1CCCC(C2CC2)C1 + CO (methanol) -> COC(O)C1CCCC(C2CC2)C1", "delta_h_kcal_per_mol": -11.8}
{"reaction": "O=[N+]([O-])c1[nH]nnc1Br + Cl (hydrogen chloride) -> O=[N+]([O-])c1[nH]nnc1Cl + Br (hydrogen bromide)", "delta_h_kcal_per_mol": 1.1}
{"reaction": "O=[N+]([O-])c1[nH]nnc1Br + 3 [H][H] (hydrogen) -> Nc1[nH]nnc1Br + 2 O (water)", "delta_h_kcal_per_mol": -118.2}